Reaction energies (calculated, isolated molecules, 298.15 K, from a machine-learned potential, ±0.7 kcal/mol)

| reaction | type | reaction enthalpy (kcal/mol) | ΔG (kcal/mol) |
| --- | --- | --- | --- |
| CC(=O)C1CCC(N(C)C)C1 + hydrogen ([H][H]) = CC(O)C1CCC(N(C)C)C1 | hydrogenation of the C=O bond | -13.5 | -4.5 |
| CC(=O)C1CCC(N(C)C)C1 + hydroxylamine (NO) = CC(=NO)C1CCC(N(C)C)C1 + water (O) | oxime formation | -10.5 | -8.8 |
| CC(=O)C1CCC(N(C)C)C1 + methane (C) = CC1CCC(N(C)C)C1 + acetaldehyde (CC=O) | exchange of groups with methane | 9.5 | 7.5 |
| CC(=O)C1CCC(N(C)C)C1 + methylamine (CN) = CN=C(C)C1CCC(N(C)C)C1 + water (O) | imine formation with methylamine | 0.4 | 2.0 |
| CC(=O)C1CCC(N(C)C)C1 + methanol (CO) = COC(C)(O)C1CCC(N(C)C)C1 | addition of methanol to the carbonyl group | -8.8 | 5.3 |
| CC(=O)C1CCC(N(C)C)C1 + water (O) = CN(C)C1CCC(C(C)(O)O)C1 | hydration of the carbonyl group | -5.3 | 7.2 |
| CC(=O)C1CCC(N(C)C)C1 + hydrogen cyanide (C#N) = CN(C)C1CCC(C(C)(O)C#N)C1 | addition of hydrogen cyanide to the carbonyl group | -11.6 | 0.5 |
| CC(=O)C1CCC(N(C)C)C1 + chlorine (ClCl) = CC(=O)C1CC(Cl)C(N(C)C)C1 + hydrogen chloride (Cl) | chlorination of a saturated carbon | -30.7 | -29.8 |
| CC(=O)C1CCC(S(C)(=O)=O)C1 + hydrogen cyanide (C#N) = CC(O)(C#N)C1CCC(S(C)(=O)=O)C1 | addition of hydrogen cyanide to the carbonyl group | -12.2 | 0.5 |
| CC(=O)C1CCC(S(C)(=O)=O)C1 + chlorine (ClCl) = CC(=O)C1(Cl)CCC(S(C)(=O)=O)C1 + hydrogen chloride (Cl) | chlorination of a saturated carbon | -29.7 | -29.0 |
| CC(=O)C1CCC(S(C)(=O)=O)C1 + methanol (CO) = COC(C)(O)C1CCC(S(C)(=O)=O)C1 | addition of methanol to the carbonyl group | -9.9 | 4.5 |
| CC(=O)C1CCC(S(C)(=O)=O)C1 + hydroxylamine (NO) = CC(=NO)C1CCC(S(C)(=O)=O)C1 + water (O) | oxime formation | -10.5 | -8.5 |
| CC(=O)C1CCC(S(C)(=O)=O)C1 + methane (C) = CC1CCC(S(C)(=O)=O)C1 + acetaldehyde (CC=O) | exchange of groups with methane | 9.7 | 7.5 |
| CC(=O)C1CCC(S(C)(=O)=O)C1 + methylamine (CN) = CN=C(C)C1CCC(S(C)(=O)=O)C1 + water (O) | imine formation with methylamine | 0.3 | 1.3 |
| CC(=O)C1CCC(S(C)(=O)=O)C1 + water (O) = CC(O)(O)C1CCC(S(C)(=O)=O)C1 | hydration of the carbonyl group | -6.6 | 6.4 |
| CC(=O)C1CCC(S(C)(=O)=O)C1 + chlorine (ClCl) = CC(=O)C1CCC(S(=O)(=O)CCl)C1 + hydrogen chloride (Cl) | chlorination of a saturated carbon | -22.9 | -22.2 |
| CC(=O)C1CCC(S(C)=O)C1 + chlorine (ClCl) = CC(=O)C1CCC(Cl)(S(C)=O)C1 + hydrogen chloride (Cl) | chlorination of a saturated carbon | -29.6 | -28.8 |
| CC(=O)C1CCC(S(C)=O)C1 + water (O) = CS(=O)C1CCC(C(C)(O)O)C1 | hydration of the carbonyl group | -6.1 | 6.9 |
| CC(=O)C1CCC(S(C)=O)C1 + hydroxylamine (NO) = CC(=NO)C1CCC(S(C)=O)C1 + water (O) | oxime formation | -9.2 | -7.1 |
| CC(=O)C1CCC(S(C)=O)C1 + methanol (CO) = COC(C)(O)C1CCC(S(C)=O)C1 | addition of methanol to the carbonyl group | -7.3 | 6.2 |
| CC(=O)C1CCC(S(C)=O)C1 + hydrogen cyanide (C#N) = CS(=O)C1CCC(C(C)(O)C#N)C1 | addition of hydrogen cyanide to the carbonyl group | -14.2 | -1.4 |
| CC(=O)C1CCC(S(C)=O)C1 + hydrogen ([H][H]) = CC(O)C1CCC(S(C)=O)C1 | hydrogenation of the C=O bond | -15.5 | -5.3 |
| CC(=O)C1CCC(S(C)=O)C1 + chlorine (ClCl) = CC(=O)C1CC(Cl)C(S(C)=O)C1 + hydrogen chloride (Cl) | chlorination of a saturated carbon | -29.4 | -28.2 |
| CC(=O)C1CCC(S(C)=O)C1 + methylamine (CN) = CN=C(C)C1CCC(S(C)=O)C1 + water (O) | imine formation with methylamine | 0.4 | 1.3 |
| CC(=O)C1CCC(c2ccccc2)C1 + nitric acid (O[N+](=O)[O-]) = CC(=O)C1CCC(c2ccccc2[N+](=O)[O-])C1 + water (O) | nitration of the aromatic ring with nitric acid | -28.6 | -26.8 |
| CC(=O)C1CCC(c2ccccc2)C1 + hydrogen ([H][H]) = CC(O)C1CCC(c2ccccc2)C1 | hydrogenation of the C=O bond | -12.8 | -3.9 |
| CC(=O)C1CCC(c2ccccc2)C1 + chlorine (ClCl) = CC(=O)C1CCC(c2ccc(Cl)cc2)C1 + hydrogen chloride (Cl) | chlorination of the aromatic ring | -29.8 | -29.2 |
| CC(=O)C1CCC(c2ccccc2)C1 + methylamine (CN) = CN=C(C)C1CCC(c2ccccc2)C1 + water (O) | imine formation with methylamine | -0.1 | 1.3 |
| CC(=O)C1CCC(c2ccccc2)C1 + chlorine (ClCl) = CC(=O)C1(Cl)CCC(c2ccccc2)C1 + hydrogen chloride (Cl) | chlorination of a saturated carbon | -29.8 | -29.6 |
| CC(=O)C1CCC(c2ccccc2)C1 + methane (C) = ethane (CC) + O=CC1CCC(c2ccccc2)C1 | exchange of groups with methane | 9.8 | 8.9 |
| CC(=O)C1CCC(c2ccccc2)C1 + nitric acid (O[N+](=O)[O-]) = CC(=O)C1CCC(c2ccc([N+](=O)[O-])cc2)C1 + water (O) | nitration of the aromatic ring with nitric acid | -31.6 | -30.1 |
| CC(=O)C1CCC(c2ccccc2)C1 + chlorine (ClCl) = O=C(CCl)C1CCC(c2ccccc2)C1 + hydrogen chloride (Cl) | chlorination of a saturated carbon | -24.6 | -23.7 |